Conformers (calculated, gas phase, atoms numbered as in the SMILES, hydrogens last, ±0.4 kJ/mol)

O=C(Cc1ccc(Cl)cc1)C[C@H](O)F

| conformer | shape | relative energy (kJ/mol) |
| --- | --- | --- |
| 1 | O1-C2-C3-C4 -120°; C2-C3-C4-C5 69°; O1-C2-C11-C12 -52°; C2-C11-C12-O13 61°; C11-C12-O13-H24 -39°; hydrogen bond O13-H···O1 1.94 Å | 0.0 |
| 2 | O1-C2-C3-C4 -123°; C2-C3-C4-C5 -109°; O1-C2-C11-C12 -41°; C2-C11-C12-O13 59°; C11-C12-O13-H24 -42°; hydrogen bond O13-H···O1 1.92 Å | 0.0 |
| 3 | O1-C2-C3-C4 -4°; C2-C3-C4-C5 -82°; O1-C2-C11-C12 -41°; C2-C11-C12-O13 58°; C11-C12-O13-H24 -42°; hydrogen bond O13-H···O1 1.92 Å | 3.4 |
| 4 | O1-C2-C3-C4 -114°; C2-C3-C4-C5 -110°; O1-C2-C11-C12 -74°; C2-C11-C12-O13 -64°; C11-C12-O13-H24 172° | 8.0 |
| 5 | O1-C2-C3-C4 -103°; C2-C3-C4-C5 67°; O1-C2-C11-C12 18°; C2-C11-C12-O13 -63°; C11-C12-O13-H24 58°; hydrogen bond O13-H···O1 2.03 Å | 12.1 |

O=C(Cc1ccc(Cl)cc1)C[C@H](O)[SiH3]

| conformer | shape | relative energy (kJ/mol) |
| --- | --- | --- |
| 1 | O1-C2-C3-C4 -112°; C2-C3-C4-C5 -113°; O1-C2-C11-C12 3°; C2-C11-C12-O13 -62°; C11-C12-O13-H24 66°; hydrogen bond O13-H···O1 2.14 Å | 0.0 |
| 2 | O1-C2-C3-C4 102°; C2-C3-C4-C5 112°; O1-C2-C11-C12 -29°; C2-C11-C12-O13 64°; C11-C12-O13-H24 -55°; hydrogen bond O13-H···O1 2.04 Å | 2.1 |
| 3 | O1-C2-C3-C4 103°; C2-C3-C4-C5 -62°; O1-C2-C11-C12 -26°; C2-C11-C12-O13 63°; C11-C12-O13-H24 -56°; hydrogen bond O13-H···O1 2.04 Å | 2.4 |
| 4 | O1-C2-C3-C4 -5°; C2-C3-C4-C5 -90°; O1-C2-C11-C12 1°; C2-C11-C12-O13 -61°; C11-C12-O13-H24 66°; hydrogen bond O13-H···O1 2.14 Å | 4.1 |
| 5 | O1-C2-C3-C4 -123°; C2-C3-C4-C5 -110°; O1-C2-C11-C12 -14°; C2-C11-C12-O13 62°; C11-C12-O13-H24 -61°; hydrogen bond O13-H···O1 2.08 Å | 7.0 |

O=C(Cc1ccc(F)cc1)C[C@H](O)C1CC1

| conformer | shape | relative energy (kJ/mol) |
| --- | --- | --- |
| 1 | O1-C2-C3-C4 103°; C2-C3-C4-C5 -70°; O1-C2-C11-C12 -36°; C2-C11-C12-O13 67°; C11-C12-O13-H26 -54°; hydrogen bond O13-H···O1 2.06 Å | 0.0 |
| 2 | O1-C2-C3-C4 -101°; C2-C3-C4-C5 -112°; O1-C2-C11-C12 15°; C2-C11-C12-O13 -63°; C11-C12-O13-H26 60°; hydrogen bond O13-H···O1 2.08 Å | 0.2 |
| 3 | O1-C2-C3-C4 107°; C2-C3-C4-C5 105°; O1-C2-C11-C12 -40°; C2-C11-C12-O13 62°; C11-C12-O13-H26 -45°; hydrogen bond O13-H···O1 1.98 Å | 1.3 |
| 4 | O1-C2-C3-C4 118°; C2-C3-C4-C5 110°; O1-C2-C11-C12 11°; C2-C11-C12-O13 -61°; C11-C12-O13-H26 62°; hydrogen bond O13-H···O1 2.05 Å | 2.0 |
| 5 | O1-C2-C3-C4 116°; C2-C3-C4-C5 -70°; O1-C2-C11-C12 10°; C2-C11-C12-O13 -62°; C11-C12-O13-H26 60°; hydrogen bond O13-H···O1 2.07 Å | 2.2 |

O=C(Cc1ccc([N+](=O)[O-])cc1)C[C@H](O)S

| conformer | shape | relative energy (kJ/mol) |
| --- | --- | --- |
| 1 | O1-C2-C3-C4 3°; C2-C3-C4-C5 -108°; C6-C7-N8-O9 179°; O1-C2-C13-C14 -56°; C2-C13-C14-O15 63°; hydrogen bond O15-H···O1 1.99 Å | 0.0 |
| 2 | O1-C2-C3-C4 -122°; C2-C3-C4-C5 -109°; C6-C7-N8-O9 0°; O1-C2-C13-C14 -37°; C2-C13-C14-O15 60°; hydrogen bond O15-H···O1 1.97 Å | 0.9 |
| 3 | O1-C2-C3-C4 -111°; C2-C3-C4-C5 -112°; C6-C7-N8-O9 -180°; O1-C2-C13-C14 -75°; C2-C13-C14-O15 -60° | 1.3 |
| 4 | O1-C2-C3-C4 -9°; C2-C3-C4-C5 83°; C6-C7-N8-O9 -180°; O1-C2-C13-C14 77°; C2-C13-C14-O15 54° | 2.5 |

O=C(Cc1ccccc1)C[C@H](O)S

| conformer | shape | relative energy (kJ/mol) |
| --- | --- | --- |
| 1 | O1-C2-C3-C4 -131°; C2-C3-C4-C5 73°; O1-C2-C10-C11 -21°; C2-C10-C11-O12 62°; C10-C11-O12-H24 -56°; hydrogen bond O12-H···O1 2.04 Å | 0.0 |
| 2 | O1-C2-C3-C4 -121°; C2-C3-C4-C5 -109°; O1-C2-C10-C11 -18°; C2-C10-C11-O12 62°; C10-C11-O12-H24 -58°; hydrogen bond O12-H···O1 2.06 Å | 0.0 |
| 3 | O1-C2-C3-C4 -123°; C2-C3-C4-C5 68°; O1-C2-C10-C11 -35°; C2-C10-C11-O12 59°; C10-C11-O12-H24 -49°; hydrogen bond O12-H···O1 1.96 Å | 0.5 |
| 4 | O1-C2-C3-C4 -103°; C2-C3-C4-C5 -113°; O1-C2-C10-C11 -7°; C2-C10-C11-O12 59°; C10-C11-O12-H24 -61°; hydrogen bond O12-H···O1 2.08 Å | 0.7 |
| 5 | O1-C2-C3-C4 114°; C2-C3-C4-C5 -67°; O1-C2-C10-C11 77°; C2-C10-C11-O12 54°; C10-C11-O12-H24 -164° | 4.2 |

O=C(Cc1ccco1)C[C@H](O)Br

| conformer | shape | relative energy (kJ/mol) |
| --- | --- | --- |
| 1 | O1-C2-C3-C4 -138°; C2-C3-C4-C5 -119°; O1-C2-C9-C10 -44°; C2-C9-C10-O11 59°; C9-C10-O11-H21 -41°; hydrogen bond O11-H···O1 1.91 Å | 0.0 |
| 2 | O1-C2-C3-C4 110°; C2-C3-C4-C5 -94°; O1-C2-C9-C10 -37°; C2-C9-C10-O11 57°; C9-C10-O11-H21 -43°; hydrogen bond O11-H···O1 1.91 Å | 1.9 |
| 3 | O1-C2-C3-C4 -125°; C2-C3-C4-C5 88°; O1-C2-C9-C10 -46°; C2-C9-C10-O11 59°; C9-C10-O11-H21 -40°; hydrogen bond O11-H···O1 1.91 Å | 2.0 |
| 4 | O1-C2-C3-C4 -111°; C2-C3-C4-C5 92°; O1-C2-C9-C10 39°; C2-C9-C10-O11 -170°; C9-C10-O11-H21 178° | 13.7 |
| 5 | O1-C2-C3-C4 131°; C2-C3-C4-C5 -91°; O1-C2-C9-C10 26°; C2-C9-C10-O11 -169°; C9-C10-O11-H21 177° | 14.2 |